## Calculated bond dissociation enthalpy by substituent (isolated molecules, 298.15 K, ±0.02 eV)

substituent: molecule; product; bond dissociation enthalpy (eV)
carboxy: O=CC(CB(O)O)C(=O)O; O=CC([CH]B(O)O)C(=O)O + [H]; 4.234
isopropyl: CC(C)C(C=O)CB(O)O; CC(C)C([CH]B(O)O)C=O + [H]; 4.107
methylsulfonyl: CS(=O)(=O)C(C=O)CB(O)O; CS(=O)(=O)C([CH]B(O)O)C=O + [H]; 4.130
4-methylphenyl: Cc1ccc(C(C=O)CB(O)O)cc1; Cc1ccc(C([CH]B(O)O)C=O)cc1 + [H]; 4.174
H: O=CCCB(O)O; O=CC[CH]B(O)O + [H]; 4.191
cyanomethyl: N#CCC(C=O)CB(O)O; N#CCC([CH]B(O)O)C=O + [H]; 4.144

tert-butyl: CC(CC=O)CC(C)(C)C; C[C](CC=O)CC(C)(C)C + [H]; 4.102
ethynyl: C#CCC(C)CC=O; C#CC[C](C)CC=O + [H]; 4.240
hydroxy: CC(CO)CC=O; C[C](CO)CC=O + [H]; 4.201
phenyl: CC(CC=O)Cc1ccccc1; C[C](CC=O)Cc1ccccc1 + [H]; 4.211
methylsulfonyl: CC(CC=O)CS(C)(=O)=O; C[C](CC=O)CS(C)(=O)=O + [H]; 4.146
fluoro: CC(CF)CC=O; C[C](CF)CC=O + [H]; 4.239
chloro: CC(CCl)CC=O; C[C](CCl)CC=O + [H]; 4.184
isopropyl: CC(C)CC(C)CC=O; C[C](CC=O)CC(C)C + [H]; 4.185
amino: CC(CN)CC=O; C[C](CN)CC=O + [H]; 4.213
acetoxy: CC(=O)OCC(C)CC=O; C[C](CC=O)COC(C)=O + [H]; 4.148
benzyl: CC(CC=O)CCc1ccccc1; C[C](CC=O)CCc1ccccc1 + [H]; 4.178
dimethylamino: CC(CC=O)CN(C)C; C[C](CC=O)CN(C)C + [H]; 4.176
acetamido: CC(=O)NCC(C)CC=O; C[C](CC=O)CNC(C)=O + [H]; 4.214
cyano: CC(CC#N)CC=O; C[C](CC#N)CC=O + [H]; 4.289
acetyl: CC(=O)CC(C)CC=O; C[C](CC=O)CC(C)=O + [H]; 4.182
methoxycarbonyl: COC(=O)CC(C)CC=O; COC(=O)C[C](C)CC=O + [H]; 4.243
vinyl: C=CCC(C)CC=O; C=CC[C](C)CC=O + [H]; 4.221
methyl: CCC(C)CC=O; CC[C](C)CC=O + [H]; 4.197
methylthio: CSCC(C)CC=O; CSC[C](C)CC=O + [H]; 4.194
methoxy: COCC(C)CC=O; COC[C](C)CC=O + [H]; 4.221
H: CC(C)CC=O; C[C](C)CC=O + [H]; 4.190
nitro: CC(CC=O)C[N+](=O)[O-]; C[C](CC=O)C[N+](=O)[O-] + [H]; 4.219
ethyl: CCCC(C)CC=O; CCC[C](C)CC=O + [H]; 4.193
aminomethyl: CC(CC=O)CCN; C[C](CC=O)CCN + [H]; 4.224
bromo: CC(CBr)CC=O; C[C](CBr)CC=O + [H]; 4.091
carbamoyl: CC(CC=O)CC(N)=O; C[C](CC=O)CC(N)=O + [H]; 4.171
carboxy: CC(CC=O)CC(=O)O; C[C](CC=O)CC(=O)O + [H]; 4.220
mercapto: CC(CS)CC=O; C[C](CS)CC=O + [H]; 4.182
trifluoromethyl: CC(CC=O)CC(F)(F)F; C[C](CC=O)CC(F)(F)F + [H]; 4.185
formyl: CC(CC=O)CC=O; C[C](CC=O)CC=O + [H]; 4.198
cyclopropyl: CC(CC=O)CC1CC1; C[C](CC=O)CC1CC1 + [H]; 4.208